Isomers, calculated (isolated molecules, 298.15 K, ±0.015 eV):

C11H13NO

| isomer | relative enthalpy (eV) |
| --- | --- |
| C=C(/C=C/N)c1ccc(OC)cc1 | 0.000 |
| C=C(/C=C\N)c1ccc(OC)cc1 | 0.003 |

C8H13ClS

| isomer | relative enthalpy (eV) |
| --- | --- |
| Cl[C@H]1CC[C@@H]2CSC[C@H]2C1 | 0.000 |
| CS[C@H]1C=CCC[C@@H]1CCl | 0.817 |
| C=C[C@H](CCl)C[C@H](S)C=C | 1.704 |